Isomers, computed (gas phase, 298.15 K):

C11H11NO4S2 (±3 kJ/mol)

| isomer | enthalpy above the lowest of these (kJ/mol) |
| --- | --- |
| CS(=O)(=O)c1ccc2cccc(S(N)(=O)=O)c2c1 | 0 |
| CS(=O)(=O)c1ccc2ccc(S(C)(=O)=O)nc2c1 | 38 |

C10H19NO2 (±2 kJ/mol)

| isomer | enthalpy above the lowest of these (kJ/mol) |
| --- | --- |
| CO[C@]1(NC(C)=O)C[C@@H]1C(C)(C)C | 106 |
| CC(=O)N[C@H]1C[C@H](C(C)(C)C)CO1 | 0 |
| CC(=O)[C@H]1NCCC[C@]1(C)CCO | 59 |
| CC(C)(C)CNC(=O)OCC1CC1 | 48 |
| CC(=O)ON1CC[C@H](C(C)(C)C)C1 | 146 |

C6H8FN (±0.8 kJ/mol)

| isomer | enthalpy above the lowest of these (kJ/mol) |
| --- | --- |
| CC#CC/N=C/CF | 0 |
| CC#CC/N=C\CF | 10 |

C16H26N2O4S (±1.4 kJ/mol)

| isomer | enthalpy above the lowest of these (kJ/mol) |
| --- | --- |
| COC(=O)[C@H]1[C@H](O/C=N/O)[C@H](SC)N[C@@]23CCC[C@H]2CCC[C@H]13 | 63 |
| COC(=O)[C@H]1[C@H](O/C=N/O)[C@H](SC)N[C@]23CCC[C@H]2CCC[C@@H]13 | 0 |
| COC(=O)[C@H]1[C@H](O/C=N\O)[C@H](SC)N[C@]23CCC[C@H]2CCC[C@@H]13 | 1 |
| COC(=O)[C@H]1[C@H](O/C=N/O)[C@@H](SC)N[C@]23CCC[C@H]2CCC[C@@H]13 | 15 |

C4H5BrClN (±1.4 kJ/mol)

| isomer | enthalpy above the lowest of these (kJ/mol) |
| --- | --- |
| N#CC[C@H](Br)CCl | 0 |
| N#C[C@H](Br)CCCl | 16 |
| N#CCC[C@H](Cl)Br | 8 |

C6H10N2O2 (±1.9 kJ/mol)

| isomer | enthalpy above the lowest of these (kJ/mol) |
| --- | --- |
| CC(=O)N/C=C\[C@H](N)C=O | 68 |
| NCc1cc(CO)c(N)o1 | 116 |
| C=C[C@H]1CCN([N+](=O)[O-])C1 | 408 |
| COCCN(C=O)CC#N | 129 |
| O=C(N/C=N\O)C1CCC1 | 211 |
| CC(=O)NCC(=O)/C=C\N | 0 |
| C/N=C(/C[N+](=O)[O-])C1CC1 | 440 |
| N#C[C@H](CN)CCC(=O)O | 1 |

C4H5BrN2 (±0.7 kJ/mol)

| isomer | enthalpy above the lowest of these (kJ/mol) |
| --- | --- |
| N#CC[N@]1C[C@@H]1Br | 7 |
| N#CC[N@]1C[C@H]1Br | 0 |

C9H15BN4O2 (±1.1 kJ/mol)

| isomer | enthalpy above the lowest of these (kJ/mol) |
| --- | --- |
| OB(O)/C(=C\c1c[nH]cn1)N1CCCNC1 | 0 |
| OB(O)/C(=C/c1c[nH]cn1)N1CCCNC1 | 14 |